## Calculated bond lengths and angles of CO[C@H](O)CC(=O)COC(F)(F)F (isolated molecules, atoms numbered as in the SMILES, hydrogens last)

bond	length (Å)
C1-O2	1.418
O2-C3	1.406
C3-O4	1.393
C3-C5	1.527
C5-C6	1.508
C6=O7	1.213
C6-C8	1.512
C8-O9	1.430
O9-C10	1.341
C10-F11	1.319
C10-F12	1.336
C10-F13	1.336
C1-H14	1.085
C1-H15	1.088
C1-H16	1.093
C3-H17	1.093
O4-H18	0.966
C5-H19	1.088
C5-H20	1.085
C8-H21	1.092
C8-H22	1.087

angle	value (degrees)
C1-O2-C3	112.7
O2-C3-O4	112.6
O2-C3-C5	105.3
O4-C3-C5	112.8
C3-C5-C6	107.8
C5-C6-O7	121.5
C5-C6-C8	119.8
O7-C6-C8	118.5
C6-C8-O9	109.3
C8-O9-C10	114.7
O9-C10-F11	108.2
O9-C10-F12	112.4
O9-C10-F13	112.4
F11-C10-F12	108.6